Geometry and vibrations of COC(=O)[C@H]1CC[C@H]1C[C@H]1CN[C@H]2O[C@@H]12, C11H17NO3, calculated (gas phase, Å, at the energy minimum)

32
C11H17NO3
C 0.8001 3.2481 -0.9706
O 1.4851 2.0183 -0.7106
C 1.3317 1.5480 0.5415
O 0.6904 2.1231 1.3862
C 2.0104 0.2268 0.7194
C 2.3168 -0.2279 2.1563
C 1.8949 -1.6578 1.7594
C 1.1477 -1.0721 0.5370
C -0.3437 -0.9135 0.7844
C -1.1114 -0.2881 -0.3718
C -1.0159 -1.0862 -1.6834
N -2.2718 -0.7842 -2.3895
C -3.2511 -0.5738 -1.3893
O -3.2519 -1.5074 -0.2768
C -2.6022 -0.2260 -0.1422
H -0.2698 3.1256 -0.8167
H 1.0117 3.4869 -2.0063
H 1.1647 4.0306 -0.3106
H 2.8841 0.1803 0.0727
H 1.6175 0.2297 2.8524
H 3.3323 -0.0762 2.5131
H 1.2889 -2.2167 2.4702
H 2.7467 -2.2660 1.4606
H 1.3199 -1.5853 -0.4087
H -0.5047 -0.3215 1.6895
H -0.7660 -1.9051 0.9708
H -0.7783 0.7374 -0.5492
H -0.1614 -0.7964 -2.2918
H -0.9333 -2.1489 -1.4428
H -2.5302 -1.5043 -3.0492
H -4.2272 -0.2370 -1.7030
H -3.0241 0.4395 0.5991

Harmonic vibrations (cm^-1): 27, 53, 62, 76, 110, 140, 149, 163, 213, 230, 255, 301, 332, 371, 415, 440, 453, 532, 612, 657, 689, 722, 763, 785, 808, 827, 854, 866, 885, 908, 925, 952, 963, 989, 994, 1004, 1039, 1046, 1067, 1087, 1100, 1122, 1145, 1155, 1174, 1186, 1199, 1210, 1226, 1229, 1238, 1257, 1260, 1265, 1278, 1285, 1306, 1313, 1333, 1355, 1390, 1402, 1417, 1436, 1480, 1482, 1486, 1492, 1495, 1507, 1509, 1521, 1785, 3024, 3029, 3056, 3060, 3064, 3068, 3081, 3082, 3102, 3103, 3119, 3141, 3144, 3174, 3178, 3209, 3552
Zero-point energy: 724 kJ/mol
Entropy at 298.15 K (vibrations below 60 cm^-1 counted as 60): 501.7 J/(mol K)
Rotational constants (GHz): 0.868, 0.429, 0.341